Bond dissociation enthalpy by substituent (calculated, isolated molecules, 298.15 K, from a machine-learned potential, ±0.5 kcal/mol):

| substituent | molecule | product | bond dissociation enthalpy (kcal/mol) |
| --- | --- | --- | --- |
| nitro | C#CCOc1cccc([N+](=O)[O-])c1 | C#CCOc1[c]c([N+](=O)[O-])ccc1 + [H] | 115.6 |
| aminomethyl | C#CCOc1cccc(CN)c1 | C#CCOc1[c]c(CN)ccc1 + [H] | 112.3 |
| bromo | C#CCOc1cccc(Br)c1 | C#CCOc1[c]c(Br)ccc1 + [H] | 113.9 |
| H | C#CCOc1ccccc1 | C#CCOc1[c]cccc1 + [H] | 112.6 |
| ethyl | C#CCOc1cccc(CC)c1 | C#CCOc1[c]c(CC)ccc1 + [H] | 112.3 |
| dimethylamino | C#CCOc1cccc(N(C)C)c1 | C#CCOc1[c]c(N(C)C)ccc1 + [H] | 111.1 |
| cyano | C#CCOc1cccc(C#N)c1 | C#CCOc1[c]c(C#N)ccc1 + [H] | 114.5 |
| methylsulfonyl | C#CCOc1cccc(S(C)(=O)=O)c1 | C#CCOc1[c]c(S(C)(=O)=O)ccc1 + [H] | 114.1 |
| ethynyl | C#CCOc1cccc(C#C)c1 | C#CCOc1[c]c(C#C)ccc1 + [H] | 114.0 |
| isopropyl | C#CCOc1cccc(C(C)C)c1 | C#CCOc1[c]c(C(C)C)ccc1 + [H] | 111.8 |
| methyl | C#CCOc1cccc(C)c1 | C#CCOc1[c]c(C)ccc1 + [H] | 112.5 |
| tert-butyl | C#CCOc1cccc(C(C)(C)C)c1 | C#CCOc1[c]c(C(C)(C)C)ccc1 + [H] | 111.1 |
| cyclopropyl | C#CCOc1cccc(C2CC2)c1 | C#CCOc1[c]c(C2CC2)ccc1 + [H] | 111.9 |
| acetamido | C#CCOc1cccc(NC(C)=O)c1 | C#CCOc1[c]c(NC(C)=O)ccc1 + [H] | 112.3 |
| amino | C#CCOc1cccc(N)c1 | C#CCOc1[c]c(N)ccc1 + [H] | 113.4 |
| chloro | C#CCOc1cccc(Cl)c1 | C#CCOc1[c]c(Cl)ccc1 + [H] | 114.5 |
| fluoro | C#CCOc1cccc(F)c1 | C#CCOc1[c]c(F)ccc1 + [H] | 115.5 |
| carbamoyl | C#CCOc1cccc(C(N)=O)c1 | C#CCOc1[c]c(C(N)=O)ccc1 + [H] | 111.0 |
| trifluoromethyl | C#CCOc1cccc(C(F)(F)F)c1 | C#CCOc1[c]c(C(F)(F)F)ccc1 + [H] | 114.1 |
| vinyl | C#CCOc1cccc(C=C)c1 | C#CCOc1[c]c(C=C)ccc1 + [H] | 112.1 |
| benzyl | C#CCOc1cccc(Cc2ccccc2)c1 | C#CCOc1[c]c(Cc2ccccc2)ccc1 + [H] | 112.3 |
| hydroxy | C#CCOc1cccc(O)c1 | C#CCOc1[c]c(O)ccc1 + [H] | 113.8 |
| formyl | C#CCOc1cccc(C=O)c1 | C#CCOc1[c]c(C=O)ccc1 + [H] | 114.1 |
| methoxycarbonyl | C#CCOc1cccc(C(=O)OC)c1 | C#CCOc1[c]c(C(=O)OC)ccc1 + [H] | 113.8 |
| mercapto | C#CCOc1cccc(S)c1 | C#CCOc1[c]c(S)ccc1 + [H] | 112.7 |
| phenyl | C#CCOc1cccc(-c2ccccc2)c1 | C#CCOc1[c]c(-c2ccccc2)ccc1 + [H] | 112.3 |
| carboxy | C#CCOc1cccc(C(=O)O)c1 | C#CCOc1[c]c(C(=O)O)ccc1 + [H] | 114.0 |
| acetoxy | C#CCOc1cccc(OC(C)=O)c1 | C#CCOc1[c]c(OC(C)=O)ccc1 + [H] | 113.0 |
| acetyl | C#CCOc1cccc(C(C)=O)c1 | C#CCOc1[c]c(C(C)=O)ccc1 + [H] | 112.1 |
| hydroxymethyl | C#CCOc1cccc(CO)c1 | C#CCOc1[c]c(CO)ccc1 + [H] | 113.1 |
| methylthio | C#CCOc1cccc(SC)c1 | C#CCOc1[c]c(SC)ccc1 + [H] | 111.9 |
| methoxy | C#CCOc1cccc(OC)c1 | C#CCOc1[c]c(OC)ccc1 + [H] | 112.8 |

| substituent | molecule | product | bond dissociation enthalpy (kcal/mol) |
| --- | --- | --- | --- |
| cyano | N#CCC(=O)OC(=O)CC#N | N#CC[C]=O + N#CCC([O])=O | 91.5 |
| formyl | N#CCC(=O)OC(=O)CC=O | N#CC[C]=O + [O]C(=O)CC=O | 92.3 |
| H | CC(=O)OC(=O)CC#N | CC([O])=O + N#CC[C]=O | 90.8 |
| 2-thienyl | N#CCC(=O)OC(=O)Cc1cccs1 | N#CC[C]=O + [O]C(=O)Cc1cccs1 | 91.9 |
| dimethylphosphino | CP(C)CC(=O)OC(=O)CC#N | CP(C)CC([O])=O + N#CC[C]=O | 90.5 |
| propargyl | C#CCCC(=O)OC(=O)CC#N | C#CCCC([O])=O + N#CC[C]=O | 91.8 |

| substituent | molecule | product | bond dissociation enthalpy (kcal/mol) |
| --- | --- | --- | --- |
| methylthio | CSCC(C)F | [CH2]C(F)CSC + [H] | 103.1 |
| chloro | CC(F)CCl | [CH2]C(F)CCl + [H] | 103.7 |
| carboxy | CC(F)CC(=O)O | [CH2]C(F)CC(=O)O + [H] | 103.3 |
| benzyl | CC(F)CCc1ccccc1 | [CH2]C(F)CCc1ccccc1 + [H] | 103.1 |
| trifluoromethyl | CC(F)CC(F)(F)F | [CH2]C(F)CC(F)(F)F + [H] | 103.6 |
| formyl | CC(F)CC=O | [CH2]C(F)CC=O + [H] | 103.2 |
| dimethylamino | CC(F)CN(C)C | [CH2]C(F)CN(C)C + [H] | 102.9 |
| nitro | CC(F)C[N+](=O)[O-] | [CH2]C(F)C[N+](=O)[O-] + [H] | 103.9 |
| tert-butyl | CC(F)CC(C)(C)C | [CH2]C(F)CC(C)(C)C + [H] | 103.1 |
| ethynyl | C#CCC(C)F | C#CCC([CH2])F + [H] | 103.3 |
| H | CC(C)F | [CH2]C(C)F + [H] | 103.2 |
| acetyl | CC(=O)CC(C)F | [CH2]C(F)CC(C)=O + [H] | 103.1 |
| cyano | CC(F)CC#N | [CH2]C(F)CC#N + [H] | 103.6 |
| methyl | CCC(C)F | [CH2]C(F)CC + [H] | 103.1 |
| carbamoyl | CC(F)CC(N)=O | [CH2]C(F)CC(N)=O + [H] | 103.2 |
| methylsulfonyl | CC(F)CS(C)(=O)=O | [CH2]C(F)CS(C)(=O)=O + [H] | 103.5 |
| phenyl | CC(F)Cc1ccccc1 | [CH2]C(F)Cc1ccccc1 + [H] | 103.2 |
| hydroxymethyl | CC(F)CCO | [CH2]C(F)CCO + [H] | 103.4 |
| amino | CC(F)CN | [CH2]C(F)CN + [H] | 103.0 |
| methoxycarbonyl | COC(=O)CC(C)F | [CH2]C(F)CC(=O)OC + [H] | 103.3 |
| cyclopropyl | CC(F)CC1CC1 | [CH2]C(F)CC1CC1 + [H] | 103.2 |
| mercapto | CC(F)CS | [CH2]C(F)CS + [H] | 103.1 |
| fluoro | CC(F)CF | [CH2]C(F)CF + [H] | 103.2 |
| acetoxy | CC(=O)OCC(C)F | [CH2]C(F)COC(C)=O + [H] | 103.2 |
| hydroxy | CC(F)CO | [CH2]C(F)CO + [H] | 103.0 |
| acetamido | CC(=O)NCC(C)F | [CH2]C(F)CNC(C)=O + [H] | 103.2 |
| aminomethyl | CC(F)CCN | [CH2]C(F)CCN + [H] | 103.0 |
| isopropyl | CC(C)CC(C)F | [CH2]C(F)CC(C)C + [H] | 103.1 |
| vinyl | C=CCC(C)F | [CH2]C(F)CC=C + [H] | 103.5 |
| ethyl | CCCC(C)F | [CH2]C(F)CCC + [H] | 103.1 |
| bromo | CC(F)CBr | [CH2]C(F)CBr + [H] | 103.6 |
| methoxy | COCC(C)F | [CH2]C(F)COC + [H] | 103.3 |